Relaxed molecules, calculated positions (Å). Atoms in the order of the SMILES, hydrogens last

CC(=O)O[C@@H](c1ccccc1)[N+](=O)[O-]

23
CC(=O)O[C@@H](c1ccccc1)[N+](=O)[O-]
C 2.124 -1.429 -2.849
C 1.671 -0.157 -2.213
O 1.989 0.956 -2.519
O 0.817 -0.415 -1.173
C 0.422 0.710 -0.456
C -0.648 0.348 0.525
C -1.651 1.268 0.810
C -2.632 0.956 1.744
C -2.606 -0.273 2.393
C -1.599 -1.191 2.109
C -0.617 -0.883 1.177
N 1.628 1.250 0.326
O 1.510 2.394 0.722
O 2.570 0.508 0.519
H 1.278 -2.089 -3.021
H 2.808 -1.929 -2.165
H 2.634 -1.204 -3.779
H 0.151 1.538 -1.103
H -1.660 2.226 0.307
H -3.411 1.670 1.965
H -3.369 -0.518 3.118
H -1.577 -2.145 2.615
H 0.170 -1.589 0.953

c1ccc(N2C[C@@H]2[C@H]2CO2)cc1

23
c1ccc(N2C[C@@H]2[C@H]2CO2)cc1
C -0.493 -3.079 0.901
C -1.683 -2.375 0.774
C -1.681 -0.983 0.760
C -0.480 -0.288 0.881
N -0.470 1.123 0.957
C -1.247 1.890 0.001
C 0.240 1.906 -0.055
C 0.914 1.226 -1.188
C 1.870 1.952 -2.021
O 2.323 1.020 -1.036
C 0.718 -0.993 1.016
C 0.705 -2.380 1.021
H -0.498 -4.160 0.910
H -2.622 -2.905 0.685
H -2.608 -0.435 0.671
H -1.755 1.337 -0.781
H -1.784 2.738 0.400
H 0.779 2.755 0.345
H 0.388 0.380 -1.619
H 2.081 2.990 -1.798
H 2.023 1.644 -3.047
H 1.647 -0.447 1.104
H 1.637 -2.919 1.120

CC(=O)C[C@@H]1C[C@@H]1[Si](C)(C)C

29
CC(=O)C[C@@H]1C[C@@H]1[Si](C)(C)C
C -2.161 -0.216 2.344
C -1.086 -1.134 1.823
O -0.118 -1.422 2.495
C -1.254 -1.665 0.416
C -1.622 -0.596 -0.586
C -1.070 -0.653 -1.973
C -0.624 0.453 -1.033
Si 1.156 0.677 -0.517
C 2.060 -0.940 -0.284
C 1.230 1.672 1.064
C 1.970 1.645 -1.894
H -2.086 0.744 1.830
H -2.032 -0.065 3.411
H -3.152 -0.619 2.134
H -2.045 -2.422 0.440
H -0.329 -2.167 0.139
H -2.643 -0.243 -0.508
H -1.717 -0.396 -2.799
H -0.359 -1.441 -2.185
H -1.097 1.408 -1.253
H 1.920 -1.617 -1.128
H 1.748 -1.449 0.629
H 3.130 -0.740 -0.202
H 0.812 1.115 1.905
H 0.682 2.610 0.967
H 2.264 1.918 1.314
H 1.929 1.095 -2.835
H 3.018 1.844 -1.667
H 1.475 2.605 -2.048

C[S@@](=O)C[C@@H](C#N)CF

17
C[S@@](=O)C[C@@H](C#N)CF
C 1.443 1.391 1.925
S 1.432 0.362 0.457
O 1.885 -0.993 0.858
C -0.372 0.247 0.333
C -0.726 -0.881 -0.638
C -2.173 -1.114 -0.607
N -3.316 -1.282 -0.576
C -0.256 -0.604 -2.059
F -0.761 0.609 -2.485
H 2.484 1.570 2.178
H 0.944 0.855 2.730
H 0.944 2.334 1.705
H -0.759 0.020 1.326
H -0.764 1.203 -0.013
H -0.227 -1.792 -0.297
H 0.831 -0.549 -2.092
H -0.607 -1.377 -2.740

[N-]=[N+]=CC/C=C\CCc1ccccc1

28
[N-]=[N+]=CC/C=C\CCc1ccccc1
N -1.763 4.292 -0.713
N -1.413 3.211 -0.588
C -1.038 1.980 -0.458
C -1.497 0.942 -1.447
C -0.350 0.416 -2.261
C 0.163 -0.817 -2.216
C -0.284 -1.956 -1.353
C 0.706 -2.236 -0.208
C 0.747 -1.126 0.806
C 1.801 -0.214 0.840
C 1.824 0.816 1.776
C 0.785 0.953 2.690
C -0.278 0.054 2.660
C -0.293 -0.974 1.726
H -0.356 1.771 0.350
H -2.238 1.397 -2.106
H -1.998 0.134 -0.914
H 0.118 1.141 -2.918
H 1.024 -1.023 -2.845
H -0.365 -2.857 -1.966
H -1.271 -1.773 -0.931
H 1.704 -2.389 -0.625
H 0.418 -3.166 0.284
H 2.611 -0.316 0.131
H 2.653 1.511 1.789
H 0.803 1.751 3.418
H -1.090 0.153 3.365
H -1.119 -1.676 1.714

C=CC[C@@](O)(Cc1ccc(N)cc1)OC

32
C=CC[C@@](O)(Cc1ccc(N)cc1)OC
C -0.516 -1.899 3.976
C -1.107 -1.845 2.784
C -1.669 -0.597 2.182
C -1.059 -0.260 0.822
O -1.765 0.864 0.361
C 0.442 0.028 0.926
C 1.014 0.599 -0.341
C 1.166 1.976 -0.499
C 1.656 2.522 -1.681
C 2.015 1.693 -2.744
N 2.456 2.233 -3.955
C 1.865 0.312 -2.594
C 1.371 -0.222 -1.413
O -1.163 -1.335 -0.090
C -2.483 -1.764 -0.374
H -0.407 -1.012 4.587
H -0.131 -2.827 4.372
H -1.193 -2.750 2.192
H -2.747 -0.692 2.043
H -1.507 0.253 2.845
H -1.287 1.206 -0.403
H 0.588 0.732 1.747
H 0.941 -0.902 1.193
H 0.904 2.637 0.317
H 1.763 3.595 -1.778
H 3.041 1.614 -4.491
H 2.879 3.143 -3.868
H 2.133 -0.343 -3.412
H 1.252 -1.291 -1.319
H -3.137 -0.919 -0.587
H -2.903 -2.347 0.449
H -2.415 -2.400 -1.252

CP(C)C/C(O)=C\c1ccccc1

28
CP(C)C/C(O)=C\c1ccccc1
C 0.274 -3.695 0.713
P 0.720 -1.952 1.075
C 0.176 -1.874 2.828
C -0.739 -1.074 0.331
C -0.662 -0.918 -1.147
O -0.988 -2.091 -1.777
C -0.359 0.194 -1.833
C 0.015 1.496 -1.263
C 0.898 1.621 -0.185
C 1.218 2.873 0.328
C 0.678 4.024 -0.234
C -0.182 3.915 -1.323
C -0.505 2.664 -1.833
H -0.741 -3.926 1.038
H 0.973 -4.353 1.227
H 0.349 -3.875 -0.357
H -0.849 -2.229 2.952
H 0.839 -2.491 3.435
H 0.246 -0.849 3.191
H -1.650 -1.625 0.576
H -0.790 -0.091 0.798
H -0.907 -1.964 -2.725
H -0.437 0.151 -2.916
H 1.361 0.736 0.230
H 1.907 2.949 1.158
H 0.931 4.997 0.165
H -0.600 4.803 -1.774
H -1.176 2.584 -2.678